## Conformers of C=C[C@H](C#CC)C[C@@H](C=C)[S@](C)=O (calculated, gas phase, atoms numbered as in the SMILES, hydrogens last, machine-learned potential, ±0.1 kcal/mol)

conformer: shape, ΔE (kcal/mol)
1: C1-C2-C3-C4 -124°; C2-C3-C7-C8 -179°; C3-C7-C8-C9 66°; C7-C8-C9-C10 -121°; C7-C8-S11-C12 165°, 0.00
2: C1-C2-C3-C4 2°; C2-C3-C7-C8 57°; C3-C7-C8-C9 72°; C7-C8-C9-C10 -134°; C7-C8-S11-C12 163°, 0.87
3: C1-C2-C3-C4 -129°; C2-C3-C7-C8 -59°; C3-C7-C8-C9 164°; C7-C8-C9-C10 -123°; C7-C8-S11-C12 168°, 1.03
4: C1-C2-C3-C4 -125°; C2-C3-C7-C8 180°; C3-C7-C8-C9 64°; C7-C8-C9-C10 46°; C7-C8-S11-C12 171°, 1.20
5: C1-C2-C3-C4 5°; C2-C3-C7-C8 -159°; C3-C7-C8-C9 -60°; C7-C8-C9-C10 -123°; C7-C8-S11-C12 158°, 1.47